Bond strengths (computed, isolated molecules, 298.15 K, some bonds left out, machine-learned potential, ±0.5 kcal/mol):

**CC(=O)OCC(=O)OCC(C)C**

bond: radicals formed, bond dissociation enthalpy (kcal/mol)
C-C: [CH3] (methyl radical) + CC(C)COC(=O)CO[C]=O, 96.2
C-O: C[C]=O (acetyl radical) + CC(C)COC(=O)C[O], 101.6
C-O: CC([O])=O + [CH2]C(=O)OCC(C)C, 83.1
C-C: [CH2]OC(C)=O + CC(C)CO[C]=O, 90.6
C-O: CC(=O)OC[C]=O + CC(C)C[O], 100.3
C-O: CC(=O)OCC([O])=O + [CH2]C(C)C, 92.3
C-C: [CH2]OC(=O)COC(C)=O + C[CH]C (isopropyl radical), 89.0
C-C: C[CH]COC(=O)COC(C)=O + [CH3] (methyl radical), 88.9
C-H: [CH2]C(=O)OCC(=O)OCC(C)C + [H] (hydrogen atom), 98.9
C-H: CC(=O)O[CH]C(=O)OCC(C)C + [H] (hydrogen atom), 93.2
C-H: CC(=O)OCC(=O)O[CH]C(C)C + [H] (hydrogen atom), 98.8
C-H: C[C](C)COC(=O)COC(C)=O + [H] (hydrogen atom), 97.5
C-H: [CH2]C(C)COC(=O)COC(C)=O + [H] (hydrogen atom), 101.6

**COP(OC)OC[N+](=O)[O-]**

C-O: [CH3] (methyl radical) + COP([O])OC[N+](=O)[O-], 60.6
O-P: C[O] (methoxy radical) + CO[P]OC[N+](=O)[O-], 96.8
O-P: CO[P]OC + [O]C[N+](=O)[O-], 97.2
C-O: COP([O])OC + [CH2][N+](=O)[O-], 59.6
C-H: [CH2]OP(OC)OC[N+](=O)[O-] + [H] (hydrogen atom), 99.0
C-H: COP(OC)O[CH][N+](=O)[O-] + [H] (hydrogen atom), 91.4
C-N: [CH2]OP(OC)OC + O=[N+][O-], 60.2

**CN(CCN)N=O**

C-N: [CH3] (methyl radical) + NCC[N]N=O, 68.2
C-N: C[N]N=O + [CH2]CN, 70.1
C-C: [CH2]N(C)N=O + [CH2]N, 72.3
C-N: [CH2]CN(C)N=O + [NH2] (amino radical), 86.5
N-N: C[N]CCN + [N]=O, 45.1
C-H: [CH2]N(CCN)N=O + [H] (hydrogen atom), 90.8
C-H: CN(C[CH]N)N=O + [H] (hydrogen atom), 90.4
N-H: CN(CC[NH])N=O + [H] (hydrogen atom), 99.9

**CC1CC(C(=O)O)CO1**

C-C: [CH3] (methyl radical) + O=C(O)C1C[CH]OC1, 87.3
C-C: CC1C[CH]CO1 + O=[C]O, 90.5
C-O: CC1CC([C]=O)CO1 + [OH] (hydroxyl radical), 109.6
C-H: [CH2]C1CC(C(=O)O)CO1 + [H] (hydrogen atom), 102.9
C-H: C[C]1CC(C(=O)O)CO1 + [H] (hydrogen atom), 93.7
C-H: CC1[CH]C(C(=O)O)CO1 + [H] (hydrogen atom), 99.7
C-H: CC1C[C](C(=O)O)CO1 + [H] (hydrogen atom), 90.5
O-H: CC1CC(C([O])=O)CO1 + [H] (hydrogen atom), 109.5
C-H: CC1CC(C(=O)O)[CH]O1 + [H] (hydrogen atom), 93.3

**CSN1CCC(NC(C)=O)CC1=O**

C-S: [CH3] (methyl radical) + CC(=O)NC1CCN([S])C(=O)C1, 65.9
N-S: C[S] + CC(=O)NC1CC[N]C(=O)C1, 69.6
C-N: CSN1CC[CH]CC1=O + CC([NH])=O, 96.0
C-N: CSN1CCC([NH])CC1=O + C[C]=O (acetyl radical), 96.9
C-C: CSN1CCC(N[C]=O)CC1=O + [CH3] (methyl radical), 88.6
C-H: [CH2]SN1CCC(NC(C)=O)CC1=O + [H] (hydrogen atom), 95.5
C-H: CSN1[CH]CC(NC(C)=O)CC1=O + [H] (hydrogen atom), 92.3
C-H: CSN1C[CH]C(NC(C)=O)CC1=O + [H] (hydrogen atom), 100.2
C-H: CSN1CC[C](NC(C)=O)CC1=O + [H] (hydrogen atom), 95.0
N-H: CSN1CCC([N]C(C)=O)CC1=O + [H] (hydrogen atom), 107.6
C-H: [CH2]C(=O)NC1CCN(SC)C(=O)C1 + [H] (hydrogen atom), 98.4
C-H: CSN1CCC(NC(C)=O)[CH]C1=O + [H] (hydrogen atom), 94.1

**O=C(NCF)NC[N+](=O)[O-]**

C-N: O=[C]NC[N+](=O)[O-] + [NH]CF, 97.0
C-N: [NH]C(=O)NC[N+](=O)[O-] + [CH2]F, 98.3
C-F: [CH2]NC(=O)NC[N+](=O)[O-] + [F] (fluorine atom), 110.1
C-N: O=[C]NCF + [NH]C[N+](=O)[O-], 95.3
C-N: [NH]C(=O)NCF + [CH2][N+](=O)[O-], 93.5
N-H: O=C([N]CF)NC[N+](=O)[O-] + [H] (hydrogen atom), 106.4
C-H: O=C(N[CH]F)NC[N+](=O)[O-] + [H] (hydrogen atom), 99.0
N-H: O=C([N]C[N+](=O)[O-])NCF + [H] (hydrogen atom), 108.5
C-H: O=C(N[CH][N+](=O)[O-])NCF + [H] (hydrogen atom), 89.0
C-N: [CH2]NC(=O)NCF + O=[N+][O-], 56.5

**O=C1OCC([N+](=O)[O-])C1Cl**

C-Cl: O=C1[CH]C([N+](=O)[O-])CO1 + [Cl] (chlorine atom), 75.8
C-H: O=C1O[CH]C([N+](=O)[O-])C1Cl + [H] (hydrogen atom), 97.2
C-H: O=C1OC[C]([N+](=O)[O-])C1Cl + [H] (hydrogen atom), 96.9
C-H: O=C1OCC([N+](=O)[O-])[C]1Cl + [H] (hydrogen atom), 91.4
C-N: O=C1OC[CH]C1Cl + O=[N+][O-], 54.8

**Fc1ccc(-c2ccccc2)s1**

C-F: [F] (fluorine atom) + [c]1ccc(-c2ccccc2)s1, 123.6
C-C: Fc1cc[c]s1 + [c]1ccccc1 (phenyl radical), 123.2
C-H: Fc1[c]cc(-c2ccccc2)s1 + [H] (hydrogen atom), 117.4
C-H: Fc1c[c]c(-c2ccccc2)s1 + [H] (hydrogen atom), 114.7
C-H: Fc1ccc(-c2[c]cccc2)s1 + [H] (hydrogen atom), 112.2
C-H: Fc1ccc(-c2c[c]ccc2)s1 + [H] (hydrogen atom), 112.4
C-H: Fc1ccc(-c2cc[c]cc2)s1 + [H] (hydrogen atom), 112.8